# Proton affinities of CC1CCC(Oc2ccc(Cl)cc2F)Cc2onnc21 (calculated, isolated molecules, 298.15 K, ±0.7 kcal/mol)

ion formed,atom,proton affinity (kcal/mol)
CC1CCC(Oc2ccc(Cl)cc2F)Cc2on[nH+]c21,N,208.8
CC1CCC(Oc2ccc(Cl)cc2F)Cc2o[nH+]nc21,N,198.2
CC1CCC([OH+]c2ccc(Cl)cc2F)Cc2onnc21,O,187.8